## Conformers, calculated (gas phase, atoms numbered as in the SMILES, hydrogens last, machine-learned potential, ±0.004 eV)

### C[Si](C)(CC(N)=O)N1C[C@H]2SCC[C@@]23NCOCC[C@H]13

conformer: shape, relative energy (eV)
1: C1-Si2-C4-C5 158°; Si2-C4-C5-N6 -111°; C4-C5-N6-H29 -177°; C1-Si2-N8-C9 40°, 0.000
2: C1-Si2-C4-C5 46°; Si2-C4-C5-N6 -107°; C4-C5-N6-H29 -176°; C1-Si2-N8-C9 156°, 0.001
3: C1-Si2-C4-C5 -176°; Si2-C4-C5-N6 106°; C4-C5-N6-H29 176°; C1-Si2-N8-C9 150°, 0.048
4: C1-Si2-C4-C5 49°; Si2-C4-C5-N6 63°; C4-C5-N6-H29 -170°; C1-Si2-N8-C9 29°, 0.065
5: C1-Si2-C4-C5 -47°; Si2-C4-C5-N6 110°; C4-C5-N6-H29 175°; C1-Si2-N8-C9 141°, 0.104

### C[Si](C)(CC(N)=O)N1C[C@H]2SCC[C@@]23NCOCC[C@@H]13

1: C1-Si2-C4-C5 56°; Si2-C4-C5-N6 84°; C4-C5-N6-H29 -165°; C1-Si2-N8-C9 169°, 0.000
2: C1-Si2-C4-C5 159°; Si2-C4-C5-N6 -122°; C4-C5-N6-H29 -175°; C1-Si2-N8-C9 -59°, 0.002
3: C1-Si2-C4-C5 180°; Si2-C4-C5-N6 -81°; C4-C5-N6-H29 171°; C1-Si2-N8-C9 148°, 0.013
4: C1-Si2-C4-C5 42°; Si2-C4-C5-N6 -108°; C4-C5-N6-H29 -176°; C1-Si2-N8-C9 -112°, 0.055
5: C1-Si2-C4-C5 46°; Si2-C4-C5-N6 68°; C4-C5-N6-H29 -170°; C1-Si2-N8-C9 180°, 0.065

### CSc1cccc(NCC=O)c1

1: C1-S2-C3-C4 3°; C6-C7-N8-C9 164°; C7-N8-C9-C10 -163°; N8-C9-C10-O11 6°, 0.000
2: C1-S2-C3-C4 180°; C6-C7-N8-C9 -20°; C7-N8-C9-C10 -158°; N8-C9-C10-O11 7°, 0.008
3: C1-S2-C3-C4 -57°; C6-C7-N8-C9 -18°; C7-N8-C9-C10 -162°; N8-C9-C10-O11 6°, 0.055
4: C1-S2-C3-C4 -105°; C6-C7-N8-C9 164°; C7-N8-C9-C10 -161°; N8-C9-C10-O11 6°, 0.056
5: C1-S2-C3-C4 -87°; C6-C7-N8-C9 -19°; C7-N8-C9-C10 -163°; N8-C9-C10-O11 6°, 0.063

### COc1cnc(N)nn1

1: C1-O2-C3-C4 -180°; N5-C6-N7-H14 24°, 0.000
2: C1-O2-C3-C4 2°; N5-C6-N7-H14 22°, 0.221